Calculated bond dissociation enthalpies (isolated molecules, 298.15 K, ±0.5 kcal/mol)

COCOC(=O)NCO

bond: radicals formed | bond dissociation enthalpy (kcal/mol)
C-O: methyl radical, [CH3] + [O]COC(=O)NCO | 82.0
C-O: methoxy radical, C[O] + [CH2]OC(=O)NCO | 88.6
C-O: [CH2]OC + [O]C(=O)NCO | 90.6
C-O: COC[O] + O=[C]NCO | 97.1
C-N: COCO[C]=O + [NH]CO | 101.3
C-N: COCOC([NH])=O + [CH2]O | 98.2
C-O: [CH2]NC(=O)OCOC + hydroxyl radical, [OH] | 92.3
C-H: [CH2]OCOC(=O)NCO + hydrogen atom, [H] | 98.0
C-H: CO[CH]OC(=O)NCO + hydrogen atom, [H] | 97.9
N-H: COCOC(=O)[N]CO + hydrogen atom, [H] | 109.2
C-H: COCOC(=O)N[CH]O + hydrogen atom, [H] | 94.5
O-H: COCOC(=O)NC[O] + hydrogen atom, [H] | 106.4

N=C(S)CC1CO1

C-S: N=[C]CC1CO1 + sulfanyl radical, [SH] | 77.3
C-C: N=[C]S + [CH2]C1CO1 | 85.3
C-C: [CH2]C(=N)S + [CH]1CO1 | 89.8
N-H: [N]=C(S)CC1CO1 + hydrogen atom, [H] | 93.3
S-H: N=C([S])CC1CO1 + hydrogen atom, [H] | 87.7
C-H: N=C(S)[CH]C1CO1 + hydrogen atom, [H] | 91.5
C-H: N=C(S)C[C]1CO1 + hydrogen atom, [H] | 103.0
C-H: N=C(S)CC1[CH]O1 + hydrogen atom, [H] | 104.5